# Torsional energies (calculated, isolated molecules, the rest relaxed at each angle, atoms numbered as in the SMILES, hydrogens last, from a machine-learned potential, ±0.004 eV)

## CC(=O)O[C@@H]1CCN1

| C1-C2-O4-C5 angle (degrees) | energy (eV) |
| --- | --- |
| -120 | 0.349 |
| -60 | 0.445 |
| 0 | 0.277 |
| 60 | 0.460 |
| 120 | 0.372 |
| 180 | 0.000 |

## CS/C=C/O

| C1-S2-C3-C4 angle (degrees) | energy (eV) |
| --- | --- |
| -120 | 0.000 |
| -60 | 0.101 |
| 0 | 0.051 |
| 60 | 0.101 |
| 120 | 0.000 |
| 180 | 0.115 |